Geometry, calculated (isolated molecules, Å, at the energy minimum):

11
C4H5NS
S -0.5892 -0.1344 1.3588
H -2.3872 0.6889 -0.0200
H -2.4822 1.2257 1.6643
C 1.4393 -1.0498 -0.1974
C -1.8152 1.0713 0.8206
H 1.7763 -1.6770 0.6158
C 0.3654 -0.2510 -0.0821
H -1.3403 2.0140 0.5647
N 2.7945 -1.1510 -2.3951
H 0.0560 0.3641 -0.9179
C 2.1825 -1.1008 -1.4117

Structure: CS/C=C/C#N

11
C4H5NS
H 1.0377 -2.7441 -0.8470
H -0.6174 2.3661 1.2123
C 1.0038 -1.9250 -0.1339
C -0.7067 1.6692 0.3939
H 2.0044 -1.5204 -0.0105
H 0.6197 -2.2942 0.8127
H 0.5929 0.2734 1.2651
N -2.2398 2.3264 -1.5795
S -0.1047 -0.6895 -0.8367
C -0.0373 0.5032 0.4160
C -1.5527 2.0349 -0.6924

Structure: CS/C=C\C#N

19
C5H12OSi
C 1.8565 0.2012 0.6278
H -0.3960 2.3070 1.3809
H 2.0372 0.7662 1.5498
H -1.9362 0.5285 -2.3227
H -3.2987 -0.3277 -1.6113
O 0.4715 0.1236 0.3688
C 2.4558 -1.1612 0.7596
H 2.3625 0.7407 -0.1816
H 0.7151 -2.2865 0.4384
H -2.8138 1.7661 -0.2994
H 2.2688 -3.2522 0.7462
H -1.6543 -0.8925 -1.3279
H 3.5203 -1.1761 0.9635
C -2.2744 -0.0036 -1.4334
H 0.0841 2.2651 -0.9639
C 1.7755 -2.2974 0.6418
Si -0.4521 1.4645 0.1634
H -2.5449 0.3504 0.6896
C -2.1767 0.8841 -0.1896

Structure: C=CCO[SiH2]CC

26
C10H16
C -0.3989 -0.5485 -1.7737
H -2.8307 -1.1390 2.8998
C 0.6582 0.4343 0.2187
H -0.0951 1.9990 -2.6965
C -0.1577 0.5248 1.4883
H -1.2429 -2.7172 2.1152
H -0.5291 1.5049 1.7854
H -1.3724 -0.4554 -1.2921
H -0.0110 -1.5477 -1.5765
H 2.6415 1.0885 -1.5124
H 1.8942 0.4036 -2.9611
H -0.3967 -2.1900 0.6534
H 0.4306 -2.1435 2.1948
C 1.9483 0.3293 -1.8744
C 1.3358 0.3491 1.3183
H 0.6883 2.6920 -1.2692
C -1.0259 -0.5926 1.9469
H -0.5333 -0.4419 -2.8507
H 2.2732 0.2606 1.8355
C 0.0152 1.9078 -1.6153
C -0.5385 -1.9908 1.7164
H 2.3494 -0.6509 -1.6169
C 0.5650 0.5234 -1.2614
H -2.5187 0.6764 2.7264
C -2.1886 -0.3401 2.5561
H -0.9604 2.0638 -1.1549

Structure: C=C(C)[C@H]1C=C1C(C)(C)C